# Computed conformers (gas phase, atoms numbered as in the SMILES, hydrogens last, machine-learned potential, ±0.4 kJ/mol)

## N#CC[C@H](N[C@H]1CO1)C(=O)O

| conformer | shape | relative energy (kJ/mol) |
| --- | --- | --- |
| 1 | C2-C3-C4-N5 51°; C3-C4-N5-C6 80°; C4-N5-C6-C7 -140°; C3-C4-C9-O10 -34°; C4-C9-O11-H19 -5°; hydrogen bond O11-H···N5 1.98 Å | 0.00 |
| 2 | C2-C3-C4-N5 61°; C3-C4-N5-C6 60°; C4-N5-C6-C7 -145°; C3-C4-C9-O10 112°; C4-C9-O11-H19 177° | 3.03 |
| 3 | C2-C3-C4-N5 62°; C3-C4-N5-C6 163°; C4-N5-C6-C7 -142°; C3-C4-C9-O10 121°; C4-C9-O11-H19 179° | 7.38 |
| 4 | C2-C3-C4-N5 -57°; C3-C4-N5-C6 -48°; C4-N5-C6-C7 103°; C3-C4-C9-O10 -25°; C4-C9-O11-H19 -6°; hydrogen bond O11-H···N5 2.01 Å | 10.94 |

## N#CC[C@H](N[C@@H]1CO1)C(=O)O

| conformer | shape | relative energy (kJ/mol) |
| --- | --- | --- |
| 1 | C2-C3-C4-N5 -62°; C3-C4-N5-C6 -53°; C4-N5-C6-C7 147°; C3-C4-C9-O10 -23°; C4-C9-O11-H19 -5°; hydrogen bond O11-H···N5 2.05 Å | 0.00 |
| 2 | C2-C3-C4-N5 -64°; C3-C4-N5-C6 154°; C4-N5-C6-C7 138°; C3-C4-C9-O10 84°; C4-C9-O11-H19 178° | 1.18 |
| 3 | C2-C3-C4-N5 60°; C3-C4-N5-C6 144°; C4-N5-C6-C7 136°; C3-C4-C9-O10 108°; C4-C9-O11-H19 177° | 2.81 |
| 4 | C2-C3-C4-N5 -60°; C3-C4-N5-C6 -58°; C4-N5-C6-C7 145°; C3-C4-C9-O10 26°; C4-C9-O11-H19 -178° | 3.97 |
| 5 | C2-C3-C4-N5 -163°; C3-C4-N5-C6 88°; C4-N5-C6-C7 141°; C3-C4-C9-O10 136°; C4-C9-O11-H19 -178°; hydrogen bond N5-H···O10 2.16 Å | 5.47 |

## c1ccc2c(c1)CCC[C@H]2CS[C@H]1CC[C@H]2CCCN[C@H]21

| conformer | shape | relative energy (kJ/mol) |
| --- | --- | --- |
| 1 | C9-C10-C11-S12 -156°; C10-C11-S12-C13 88°; C11-S12-C13-C14 169°; C15 on C16 axial; C13 on C21 equatorial | 0.00 |
| 2 | C9-C10-C11-S12 -59°; C10-C11-S12-C13 -168°; C11-S12-C13-C14 -175°; C15 on C16 axial; C13 on C21 equatorial | 9.82 |
| 3 | C9-C10-C11-S12 55°; C10-C11-S12-C13 76°; C11-S12-C13-C14 68°; C15 on C16 axial; C13 on C21 equatorial | 10.08 |
| 4 | C9-C10-C11-S12 -61°; C10-C11-S12-C13 98°; C11-S12-C13-C14 69°; C15 on C16 axial; C13 on C21 equatorial | 10.47 |
| 5 | C9-C10-C11-S12 -141°; C10-C11-S12-C13 178°; C11-S12-C13-C14 -177°; C15 on C16 axial; C13 on C21 equatorial | 13.65 |

## c1ccc2c(c1)CCC[C@H]2CS[C@H]1CC[C@H]2CCCN[C@@H]21

| conformer | shape | relative energy (kJ/mol) |
| --- | --- | --- |
| 1 | C9-C10-C11-S12 -167°; C10-C11-S12-C13 60°; C11-S12-C13-C14 133°; C15 on C16 equatorial; C13 on C21 equatorial | 0.00 |
| 2 | C9-C10-C11-S12 71°; C10-C11-S12-C13 -97°; C11-S12-C13-C14 155°; C15 on C16 equatorial; C13 on C21 equatorial | 5.19 |
| 3 | C9-C10-C11-S12 -63°; C10-C11-S12-C13 -78°; C11-S12-C13-C14 84°; C15 on C16 equatorial; C13 on C21 equatorial | 5.83 |
| 4 | C9-C10-C11-S12 -162°; C10-C11-S12-C13 172°; C11-S12-C13-C14 70°; C15 on C16 equatorial; C13 on C21 equatorial | 7.85 |
| 5 | C9-C10-C11-S12 -64°; C10-C11-S12-C13 176°; C11-S12-C13-C14 150°; C15 on C16 equatorial; C13 on C21 equatorial | 9.71 |

## c1ccc2c(c1)CCC[C@H]2CS[C@@H]1CC[C@H]2CCCN[C@H]21

| conformer | shape | relative energy (kJ/mol) |
| --- | --- | --- |
| 1 | C9-C10-C11-S12 50°; C10-C11-S12-C13 66°; C11-S12-C13-C14 177°; C15 on C16 axial; C13 on C21 equatorial | 0.00 |
| 2 | C9-C10-C11-S12 -57°; C10-C11-S12-C13 -63°; C11-S12-C13-C14 -64°; C15 on C16 axial; C13 on C21 equatorial | 6.58 |
| 3 | C9-C10-C11-S12 174°; C10-C11-S12-C13 -89°; C11-S12-C13-C14 -73°; C15 on C16 axial; C13 on C21 equatorial | 7.05 |
| 4 | C9-C10-C11-S12 -56°; C10-C11-S12-C13 -63°; C11-S12-C13-C14 -65°; C15 on C16 axial; C13 on C21 equatorial | 11.08 |
| 5 | C9-C10-C11-S12 -63°; C10-C11-S12-C13 -176°; C11-S12-C13-C14 65°; C15 on C16 axial; C13 on C21 equatorial | 11.64 |

## CC(=O)Nc1cccnc1C(C)C

| conformer | shape | relative energy (kJ/mol) |
| --- | --- | --- |
| 1 | C1-C2-N4-C5 -177°; C2-N4-C5-C6 -3°; N9-C10-C11-C12 -98° | 0.00 |
| 2 | C1-C2-N4-C5 -176°; C2-N4-C5-C6 114°; N9-C10-C11-C12 60° | 5.90 |
| 3 | C1-C2-N4-C5 178°; C2-N4-C5-C6 2°; N9-C10-C11-C12 115° | 9.44 |
| 4 | C1-C2-N4-C5 5°; C2-N4-C5-C6 -61°; N9-C10-C11-C12 99° | 10.36 |